## Acidities, calculated (gas phase, 298.15 K, ±0.02 eV)

### O=C(O)C(C[N+](=O)[O-])c1ccco1

| ion formed | atom | deprotonation enthalpy (eV) |
| --- | --- | --- |
| O=C([O-])C(C[N+](=O)[O-])c1ccco1 | O | 14.272 |
| O=C(O)C([CH-][N+](=O)[O-])c1ccco1 | C | 14.384 |
| O=C(O)[C-](C[N+](=O)[O-])c1ccco1 | C | 14.556 |

### O=C(O)C(C[SiH3])c1ccncc1

| ion formed | atom | deprotonation enthalpy (eV) |
| --- | --- | --- |
| O=C([O-])C(C[SiH3])c1ccncc1 | O | 14.450 |
| O=C(O)[C-](C[SiH3])c1ccncc1 | C | 14.729 |

### O=C(O)C(Cc1ccc(Cl)cc1)C1CO1

| ion formed | atom | deprotonation enthalpy (eV) |
| --- | --- | --- |
| O=C([O-])C(Cc1ccc(Cl)cc1)C1CO1 | O | 14.437 |
| O=C(O)[C-](Cc1ccc(Cl)cc1)C1CO1 | C | 15.283 |